**Reaction enthalpies from bond strengths (computed, isolated molecules, 298.15 K, bond dissociation enthalpies in kJ/mol, from a machine-learned potential, ±1.8 kJ/mol)**

C=C=CCOC + C (methane) → CC=C=CCOC + [H][H] (hydrogen): ΔH 46.1 kJ/mol
  broken: C-H in C=C=CCOC 378.6, C-H in C (methane) 438.0
  formed: C-C in CC=C=CCOC 335.1, H-H in [H][H] (hydrogen) 435.4